A relaxed molecule: calculated positions (Å); atoms in the order of the SMILES, hydrogens last

F1: at (1.278, 1.863, 4.005)
C2: at (0.809, 1.226, 2.917)
C3: at (1.454, 0.084, 2.482)
C4: at (0.961, -0.566, 1.356)
C5: at (-0.157, -0.087, 0.676)
C6: at (-0.647, -0.763, -0.576)
C7: at (0.024, -0.201, -1.839)
Si8: at (-0.561, -1.018, -3.417)
C9: at (-0.780, 1.066, 1.152)
C10: at (-0.304, 1.733, 2.274)
H11: at (2.317, -0.283, 3.019)
H12: at (1.453, -1.464, 1.006)
H13: at (-1.729, -0.643, -0.652)
H14: at (-0.455, -1.836, -0.507)
H15: at (1.109, -0.316, -1.757)
H16: at (-0.162, 0.874, -1.902)
H17: at (-0.276, -2.468, -3.372)
H18: at (0.119, -0.437, -4.591)
H19: at (-2.019, -0.838, -3.571)
H20: at (-1.654, 1.450, 0.640)
H21: at (-0.782, 2.625, 2.653)

SMILES: Fc1ccc(CC[SiH3])cc1